Heats of reaction, calculated (isolated molecules, 298.15 K, ±0.03 eV):

| reaction | type | reaction enthalpy (eV) |
| --- | --- | --- |
| CC(C)(C)c1cc(S(C)(=O)=O)[nH]n1 + ClCl (chlorine) ⇌ CC(C)(C)c1n[nH]c(S(C)(=O)=O)c1Cl + Cl (hydrogen chloride) | chlorination of the aromatic ring | -1.087 |
| CC(C)(C)c1cc(S(C)(=O)=O)[nH]n1 + ClCl (chlorine) ⇌ CC(C)(C)c1cc(S(=O)(=O)CCl)[nH]n1 + Cl (hydrogen chloride) | chlorination of a saturated carbon | -0.999 |
| CC(C)(C)c1cc(S(C)(=O)=O)[nH]n1 + C (methane) ⇌ CC (ethane) + CC(C)c1cc(S(C)(=O)=O)[nH]n1 | exchange of groups with methane | 0.218 |
| CC(C)(C)c1cc(S(C)(=O)=O)[nH]n1 + ClCl (chlorine) ⇌ CC(C)(CCl)c1cc(S(C)(=O)=O)[nH]n1 + Cl (hydrogen chloride) | chlorination of a saturated carbon | -1.261 |
| CC(C)(C)c1cc(S(C)(=O)=O)[nH]n1 + O[N+](=O)[O-] (nitric acid) ⇌ CC(C)(C)c1n[nH]c(S(C)(=O)=O)c1[N+](=O)[O-] + O (water) | nitration of the aromatic ring with nitric acid | -0.993 |
| C=CC(C=C)NC(=O)c1ccccc1 + ClCl (chlorine) ⇌ C=CC(C=C)NC(=O)c1ccccc1Cl + Cl (hydrogen chloride) | chlorination of the aromatic ring | -1.155 |
| C=CC(C=C)NC(=O)c1ccccc1 + Cl (hydrogen chloride) ⇌ C=CC(CCCl)NC(=O)c1ccccc1 | addition of hydrogen chloride to the C=C bond | -0.695 |
| C=CC(C=C)NC(=O)c1ccccc1 + C (methane) ⇌ C=CC(C=C)NC=O + Cc1ccccc1 (toluene) | exchange of groups with methane | 0.381 |
| C=CC(C=C)NC(=O)c1ccccc1 + O[N+](=O)[O-] (nitric acid) ⇌ C=CC(C=C)NC(=O)c1cccc([N+](=O)[O-])c1 + O (water) | nitration of the aromatic ring with nitric acid | -1.284 |
| C=CC(C=C)NC(=O)c1ccccc1 + O (water) ⇌ C=CC(CCO)NC(=O)c1ccccc1 | addition of water to the C=C bond | -0.479 |
| C=CC(C=C)NC(=O)c1ccccc1 + Br (hydrogen bromide) ⇌ C=CC(CCBr)NC(=O)c1ccccc1 | addition of hydrogen bromide to the C=C bond | -0.759 |
| C=CC(C=C)NC(=O)c1ccccc1 + C (methane) ⇌ C=C (ethylene) + C=CC(C)NC(=O)c1ccccc1 | exchange of groups with methane | 0.163 |
| C=CC(C=C)NC(=O)c1ccccc1 + O (water) ⇌ C=CC(NC(=O)c1ccccc1)C(C)O | addition of water to the C=C bond | -0.645 |
| COC(=O)CCCCCBr + ClCl (chlorine) ⇌ COC(=O)CCCCC(Cl)Br + Cl (hydrogen chloride) | chlorination of a saturated carbon | -1.174 |
| COC(=O)CCCCCBr + Cl (hydrogen chloride) ⇌ COC(=O)CCCCCCl + Br (hydrogen bromide) | exchange of bromine for chlorine | 0.085 |
| COC(=O)CCCCCBr + O (water) ⇌ CO (methanol) + O=C(O)CCCCCBr | hydrolysis of the C(=O)-O bond | 0.201 |
| COC(=O)CCCCCBr + N (ammonia) ⇌ COC(=O)CCCCCN + Br (hydrogen bromide) | exchange of bromine for amino | 0.265 |
| COC(=O)CCCCCBr ⇌ C=CCCCC(=O)OC + Br (hydrogen bromide) | loss of hydrogen bromide | 0.728 |
| COC(=O)CCCCCBr + ClCl (chlorine) ⇌ O=C(CCCCCBr)OCCl + Cl (hydrogen chloride) | chlorination of a saturated carbon | -1.165 |
| COC(=O)CCCCCBr + C (methane) ⇌ CCCBr + CCCC(=O)OC | exchange of groups with methane | 0.121 |
| COC(=O)CCCCCBr + C (methane) ⇌ CCBr (bromoethane) + CCCCC(=O)OC | exchange of groups with methane | 0.126 |